# Calculated geometry (isolated molecules, Å, at the energy minimum)

26
C9H12O4S
O 1.345 -0.552 3.044
O -0.299 1.403 -3.037
H 1.514 -0.087 -1.496
H -0.171 -1.013 -2.898
C -0.380 -1.266 1.648
H 3.392 -0.561 2.700
O -1.989 -0.211 -2.302
H -0.894 -1.586 2.543
H -0.940 1.522 -0.313
H -1.505 3.058 -1.037
H 2.646 1.052 2.829
C -0.895 -1.155 -2.101
H -2.695 1.827 -0.529
S -1.637 1.312 -2.549
C 1.571 -0.259 0.641
C -1.700 1.994 -0.929
C 2.626 0.028 3.206
C -0.938 -1.437 0.396
H -1.915 -1.895 0.304
H -1.387 -2.117 -2.219
H 2.818 0.032 4.273
C 0.881 -0.675 1.776
C -0.261 -1.018 -0.755
O -2.724 1.839 -3.294
C 0.990 -0.434 -0.615
H 2.545 0.199 0.715
SMILES: COc1ccc(COS(C)(=O)=O)cc1

23
C6H12N2O3
O 0.429 -1.675 -2.050
C -1.324 -2.008 -0.497
C 0.346 0.972 1.034
N -0.647 -2.210 -1.855
C -0.631 0.140 0.234
H 0.339 2.206 -1.463
C 0.863 2.755 -0.683
H 0.803 3.013 1.452
H 0.128 0.809 2.093
H -1.493 -3.013 -0.125
H -0.773 2.768 0.716
O -1.255 -2.914 -2.641
O -1.483 0.630 -0.480
H 1.471 -1.895 0.409
C 0.268 2.451 0.685
H -2.258 -1.511 -0.734
H 1.358 0.597 0.866
H 1.917 2.476 -0.717
H 0.792 3.817 -0.913
H 0.301 -2.908 1.269
C 0.582 -1.882 1.041
H 0.809 -1.384 1.977
N -0.541 -1.235 0.382
SMILES: CCCC(=O)N(C)C[N+](=O)[O-]